Reaction thermochemistry (computed, isolated molecules, 298.15 K, ±0.02 eV)

reaction,reaction enthalpy (eV)
OC1CC=CCC1 + water (O) = OC1CCC(O)CC1,-0.458
OC1CC=CCC1 + bromine (BrBr) = OC1CCC(Br)C(Br)C1,-1.323